**Calculated proton affinities (isolated molecules, 298.15 K, from a machine-learned potential, ±0.5 kcal/mol)**

ClCCCCC1CO1

ion formed: atom, proton affinity (kcal/mol)
ClCCCCC1C[OH+]1: O, 201.1

ClCCCCOc1ccccc1

ClCCCC[OH+]c1ccccc1: O, 201.1

FC(F)(F)OCCCBr

FC(F)(F)[OH+]CCCBr: O, 175.2

FC(F)(F)OCCCC1CO1

FC(F)(F)OCCCC1C[OH+]1: O, 192.5

FC(F)(F)OCCCc1ccc(Cl)cc1

FC(F)(F)[OH+]CCCc1ccc(Cl)cc1: O, 178.9